## Geometry of ClC/C=N\CC1CCC1, C7H12ClN, calculated (isolated molecules, Å, at the energy minimum)

21
C7H12ClN
C 2.6575 0.7344 -0.1278
C 0.4408 -1.2573 -0.3066
H 0.3217 -2.3363 -0.4170
H -1.3464 -1.1650 1.7733
H 3.7179 0.5209 -0.0195
H 2.5863 0.3941 -2.2841
H -2.6401 -1.7073 0.6854
H -1.4060 -0.7503 -1.2586
C -2.3459 0.5417 0.8383
C -0.9214 -0.5979 -0.2933
H -1.0382 1.6409 -0.6655
N 1.1839 -0.7911 -1.4651
H -3.2017 0.6820 0.1801
C -1.0236 0.8885 0.1188
Cl 2.5156 2.5068 -0.3206
C -1.8937 -0.9354 0.8577
H 0.9392 -1.0792 0.6518
H -2.5472 1.0246 1.7912
C 2.1101 0.0699 -1.3605
H -0.2451 1.1458 0.8394
H 2.1363 0.4699 0.7828

Rotational constants (GHz): 2.210, 0.755, 0.609